Calculated heats of reaction (isolated molecules, 298.15 K, machine-learned potential, ±0.9 kcal/mol)

| reaction | type | heat of reaction (kcal/mol) |
| --- | --- | --- |
| CN(C)CNS(=O)(=O)c1cccc(N)c1 + ClCl (chlorine) -> CN(CCl)CNS(=O)(=O)c1cccc(N)c1 + Cl (hydrogen chloride) | chlorination of a saturated carbon | -33.4 |
| CN(C)CNS(=O)(=O)c1cccc(N)c1 + O[N+](=O)[O-] (nitric acid) -> CN(C)CNS(=O)(=O)c1cc(N)ccc1[N+](=O)[O-] + O (water) | nitration of the aromatic ring with nitric acid | -26.5 |
| OC(c1ccccc1)C(F)(F)F + O[N+](=O)[O-] (nitric acid) -> O=[N+]([O-])c1ccc(C(O)C(F)(F)F)cc1 + O (water) | nitration of the aromatic ring with nitric acid | -29.8 |
| OC(c1ccccc1)C(F)(F)F -> O=C(c1ccccc1)C(F)(F)F + [H][H] (hydrogen) | loss of hydrogen from the alcohol | 20.2 |